Proton affinities of CN(COC(=O)OCC=NO)c1nc(B(O)O)nc(C(=O)F)n1, calculated (gas phase, 298.15 K, ±0.03 eV):

ion formed: atom; proton affinity (eV)
CN(COC(=O)OCC=NO)c1nc(B(O)O)[nH+]c(C(=O)F)n1: N; 9.207
CN(COC(=O)OCC=NO)c1nc(B(O)O)nc(C(=O)F)[nH+]1: N; 9.005
CN(COC(=O)OCC=NO)c1nc(C(=O)F)nc(B(O)O)[nH+]1: N; 8.812
CN(COC(=O)OCC=[NH+]O)c1nc(B(O)O)nc(C(=O)F)n1: N; 8.709
C[NH+](COC(=O)OCC=NO)c1nc(B(O)O)nc(C(=O)F)n1: N; 8.324
CN(COC(=[OH+])OCC=NO)c1nc(B(O)O)nc(C(=O)F)n1: O; 8.292
CN(COC(=O)[OH+]CC=NO)c1nc(B(O)O)nc(C(=O)F)n1: O; 8.141
CN(COC(=O)OCC=N[OH2+])c1nc(B(O)O)nc(C(=O)F)n1: O; 7.778
CN(COC(=O)OCC=NO)c1nc(B(O)O)nc(C(=[OH+])F)n1: O; 7.654